Calculated heats of reaction (gas phase, 298.15 K, ±1.8 to 4 kJ/mol):

{"reaction": "CN(C)c1ccc2cccc(C3CC3)c2c1 + ClCl = CN(C)c1ccc2ccc(Cl)c(C3CC3)c2c1 + Cl", "type": "chlorination of the aromatic ring", "heat_of_reaction_kj_per_mol": -119, "gibbs_energy_of_reaction_kj_per_mol": -115}
{"reaction": "CN(C)c1ccc2cccc(C3CC3)c2c1 + ClCl = CN(C)c1ccc2cccc(C3CC3Cl)c2c1 + Cl", "type": "chlorination of a saturated carbon", "heat_of_reaction_kj_per_mol": -124, "gibbs_energy_of_reaction_kj_per_mol": -122}
{"reaction": "CN(C)c1ccc2cccc(C3CC3)c2c1 + ClCl = CN(C)c1ccc2cccc(C3(Cl)CC3)c2c1 + Cl", "type": "chlorination of a saturated carbon", "heat_of_reaction_kj_per_mol": -124, "gibbs_energy_of_reaction_kj_per_mol": -120}
{"reaction": "CN(C)c1ccc2cccc(C3CC3)c2c1 + ClCl = CN(C)c1ccc2c(Cl)ccc(C3CC3)c2c1 + Cl", "type": "chlorination of the aromatic ring", "heat_of_reaction_kj_per_mol": -124, "gibbs_energy_of_reaction_kj_per_mol": -122}
{"reaction": "CN(C)c1ccc2cccc(C3CC3)c2c1 + [H][H] = CCCc1cccc2ccc(N(C)C)cc12", "type": "opening of the three-membered ring with hydrogen", "heat_of_reaction_kj_per_mol": -149, "gibbs_energy_of_reaction_kj_per_mol": -116}
{"reaction": "CN(C)c1ccc2cccc(C3CC3)c2c1 + [H][H] = CC(C)c1cccc2ccc(N(C)C)cc12", "type": "opening of the three-membered ring with hydrogen", "heat_of_reaction_kj_per_mol": -149, "gibbs_energy_of_reaction_kj_per_mol": -114}
{"reaction": "CN(C)c1ccc2cccc(C3CC3)c2c1 + O[N+](=O)[O-] = CN(C)c1ccc2c([N+](=O)[O-])ccc(C3CC3)c2c1 + O", "type": "nitration of the aromatic ring with nitric acid", "heat_of_reaction_kj_per_mol": -117, "gibbs_energy_of_reaction_kj_per_mol": -113}
{"reaction": "CN(C)c1ccc2cccc(C3CC3)c2c1 + O[N+](=O)[O-] = CN(C)c1ccc2cccc(C3CC3)c2c1[N+](=O)[O-] + O", "type": "nitration of the aromatic ring with nitric acid", "heat_of_reaction_kj_per_mol": -88, "gibbs_energy_of_reaction_kj_per_mol": -79}
{"reaction": "CN(C)c1cocn1 + O[N+](=O)[O-] = CN(C)c1ncoc1[N+](=O)[O-] + O", "type": "nitration of the aromatic ring with nitric acid", "heat_of_reaction_kj_per_mol": -98, "gibbs_energy_of_reaction_kj_per_mol": -93}
{"reaction": "CN(C)c1cocn1 + ClCl = CN(C)c1ncoc1Cl + Cl", "type": "chlorination of the aromatic ring", "heat_of_reaction_kj_per_mol": -96, "gibbs_energy_of_reaction_kj_per_mol": -95}
{"reaction": "CN(C)c1cocn1 + ClCl = CN(CCl)c1cocn1 + Cl", "type": "chlorination of a saturated carbon", "heat_of_reaction_kj_per_mol": -139, "gibbs_energy_of_reaction_kj_per_mol": -137}
{"reaction": "CN(C)c1cocn1 + O[N+](=O)[O-] = CN(C)c1coc([N+](=O)[O-])n1 + O", "type": "nitration of the aromatic ring with nitric acid", "heat_of_reaction_kj_per_mol": -85, "gibbs_energy_of_reaction_kj_per_mol": -81}
{"reaction": "CN(C)c1cocn1 + ClCl = CN(C)c1coc(Cl)n1 + Cl", "type": "chlorination of the aromatic ring", "heat_of_reaction_kj_per_mol": -110, "gibbs_energy_of_reaction_kj_per_mol": -108}
{"reaction": "NCc1cc(F)on1 + ClCl = NCc1noc(F)c1Cl + Cl", "type": "chlorination of the aromatic ring", "heat_of_reaction_kj_per_mol": -97, "gibbs_energy_of_reaction_kj_per_mol": -96}
{"reaction": "NCc1cc(F)on1 + ClCl = NC(Cl)c1cc(F)on1 + Cl", "type": "chlorination of a saturated carbon", "heat_of_reaction_kj_per_mol": -132, "gibbs_energy_of_reaction_kj_per_mol": -129}
{"reaction": "NCc1cc(F)on1 + O[N+](=O)[O-] = NCc1noc(F)c1[N+](=O)[O-] + O", "type": "nitration of the aromatic ring with nitric acid", "heat_of_reaction_kj_per_mol": -94, "gibbs_energy_of_reaction_kj_per_mol": -86}
{"reaction": "NCc1cc(F)on1 + C = CN + Cc1cc(F)on1", "type": "exchange of groups with methane", "heat_of_reaction_kj_per_mol": 14, "gibbs_energy_of_reaction_kj_per_mol": 6}
{"reaction": "CC(=O)Nc1ccc(S(C)(=O)=O)s1 + ClCl = CS(=O)(=O)c1ccc(NC(=O)CCl)s1 + Cl", "type": "chlorination of a saturated carbon", "heat_of_reaction_kj_per_mol": -110, "gibbs_energy_of_reaction_kj_per_mol": -104}
{"reaction": "CC(=O)Nc1ccc(S(C)(=O)=O)s1 + C = CC + CS(=O)(=O)c1ccc(NC=O)s1", "type": "exchange of groups with methane", "heat_of_reaction_kj_per_mol": 40, "gibbs_energy_of_reaction_kj_per_mol": 39}
{"reaction": "CC(=O)Nc1ccc(S(C)(=O)=O)s1 + O[N+](=O)[O-] = CC(=O)Nc1cc([N+](=O)[O-])c(S(C)(=O)=O)s1 + O", "type": "nitration of the aromatic ring with nitric acid", "heat_of_reaction_kj_per_mol": -99, "gibbs_energy_of_reaction_kj_per_mol": -92}
{"reaction": "CC(=O)Nc1ccc(S(C)(=O)=O)s1 + ClCl = CC(=O)Nc1cc(Cl)c(S(C)(=O)=O)s1 + Cl", "type": "chlorination of the aromatic ring", "heat_of_reaction_kj_per_mol": -108, "gibbs_energy_of_reaction_kj_per_mol": -105}
{"reaction": "CC(=O)Nc1ccc(S(C)(=O)=O)s1 + ClCl = CC(=O)Nc1ccc(S(=O)(=O)CCl)s1 + Cl", "type": "chlorination of a saturated carbon", "heat_of_reaction_kj_per_mol": -98, "gibbs_energy_of_reaction_kj_per_mol": -95}
{"reaction": "CC(=O)Nc1ccc(S(C)(=O)=O)s1 + O = CC(=O)O + CS(=O)(=O)c1ccc(N)s1", "type": "hydrolysis of the C(=O)-N bond", "heat_of_reaction_kj_per_mol": 12, "gibbs_energy_of_reaction_kj_per_mol": 4}
{"reaction": "CC(=O)Nc1ccc(S(C)(=O)=O)s1 + O[N+](=O)[O-] = CC(=O)Nc1sc(S(C)(=O)=O)cc1[N+](=O)[O-] + O", "type": "nitration of the aromatic ring with nitric acid", "heat_of_reaction_kj_per_mol": -135, "gibbs_energy_of_reaction_kj_per_mol": -127}
{"reaction": "CC(=O)Nc1ccc(S(C)(=O)=O)s1 + ClCl = CC(=O)Nc1sc(S(C)(=O)=O)cc1Cl + Cl", "type": "chlorination of the aromatic ring", "heat_of_reaction_kj_per_mol": -120, "gibbs_energy_of_reaction_kj_per_mol": -118}
{"reaction": "C#CC=[N+](C)[O-] + [H][H] = C=CC=[N+](C)[O-]", "type": "hydrogenation of the C#C bond to C=C", "heat_of_reaction_kj_per_mol": -190, "gibbs_energy_of_reaction_kj_per_mol": -152}
{"reaction": "C#CC=[N+](C)[O-] + ClCl = C#CC=[N+]([O-])CCl + Cl", "type": "chlorination of a saturated carbon", "heat_of_reaction_kj_per_mol": -97, "gibbs_energy_of_reaction_kj_per_mol": -96}
{"reaction": "C#CC=[N+](C)[O-] + C = C#CC + C=[N+](C)[O-]", "type": "exchange of groups with methane", "heat_of_reaction_kj_per_mol": 23, "gibbs_energy_of_reaction_kj_per_mol": 18}
{"reaction": "C#CC=[N+](C)[O-] + C = C#C + CC=[N+](C)[O-]", "type": "exchange of groups with methane", "heat_of_reaction_kj_per_mol": 19, "gibbs_energy_of_reaction_kj_per_mol": 19}
{"reaction": "CC(C)(C)C=CCC(N)=O + [H][H] = CC(C)(C)CCCC(N)=O", "type": "hydrogenation of the C=C bond", "heat_of_reaction_kj_per_mol": -116, "gibbs_energy_of_reaction_kj_per_mol": -79}
{"reaction": "CC(C)(C)C=CCC(N)=O + Br = CC(C)(C)CC(Br)CC(N)=O", "type": "addition of hydrogen bromide to the C=C bond", "heat_of_reaction_kj_per_mol": -64, "gibbs_energy_of_reaction_kj_per_mol": -17}
{"reaction": "CC(C)(C)C=CCC(N)=O + ClCl = CC(C)(C)C=CC(Cl)C(N)=O + Cl", "type": "chlorination of a saturated carbon", "heat_of_reaction_kj_per_mol": -118, "gibbs_energy_of_reaction_kj_per_mol": -114}
{"reaction": "CC(C)(C)C=CCC(N)=O + O = CC(C)(C)C=CCC(=O)O + N", "type": "hydrolysis of the C(=O)-N bond", "heat_of_reaction_kj_per_mol": 6, "gibbs_energy_of_reaction_kj_per_mol": 7}
{"reaction": "CC(C)(C)C=CCC(N)=O + Cl = CC(C)(C)C(Cl)CCC(N)=O", "type": "addition of hydrogen chloride to the C=C bond", "heat_of_reaction_kj_per_mol": -67, "gibbs_energy_of_reaction_kj_per_mol": -20}
{"reaction": "CC(C)(C)C=CCC(N)=O + C = C=CCC(N)=O + CC(C)(C)C", "type": "exchange of groups with methane", "heat_of_reaction_kj_per_mol": 22, "gibbs_energy_of_reaction_kj_per_mol": 19}
{"reaction": "CC(C)(C)C=CCC(N)=O + C=CC=C = CC(C)(C)C1CC=CCC1CC(N)=O", "type": "Diels-Alder reaction with 1,3-butadiene", "heat_of_reaction_kj_per_mol": -141, "gibbs_energy_of_reaction_kj_per_mol": -74}
{"reaction": "CC(C)(C)C=CCC(N)=O + Br = CC(C)(C)C(Br)CCC(N)=O", "type": "addition of hydrogen bromide to the C=C bond", "heat_of_reaction_kj_per_mol": -74, "gibbs_energy_of_reaction_kj_per_mol": -27}